**Deprotonation enthalpies, computed (isolated molecules, 298.15 K, ±0.5 kcal/mol)**

**CC(=O)N1CCC(N)C1**

ion formed: atom; deprotonation enthalpy (kcal/mol)
[CH2-]C(=O)N1CCC(N)C1: C; 376.9
CC(=O)N1CCC([NH-])C1: N; 383.1

**CC(=O)N1CCC(O)C1**

CC(=O)N1CCC([O-])C1: O; 363.2
[CH2-]C(=O)N1CCC(O)C1: C; 372.5

**CC(=O)N1CCC([N+](=O)[O-])C1**

CC(=O)N1CC[C-]([N+](=O)[O-])C1: C; 345.4
[CH2-]C(=O)N1CCC([N+](=O)[O-])C1: C; 368.1

**CC(=O)NC1CCN(Br)C1**

CC(=O)[N-]C1CCN(Br)C1: N; 351.6
[CH2-]C(=O)NC1CCN(Br)C1: C; 368.9

**CC(=O)NC1CCN(C#N)C1**

CC(=O)[N-]C1CCN(C#N)C1: N; 345.9
[CH2-]C(=O)NC1CCN(C#N)C1: C; 366.5

**CC(=O)NC1CCN(C(=O)O)C1**

CC(=O)NC1CCN(C(=O)[O-])C1: O; 340.8
CC(=O)[N-]C1CCN(C(=O)O)C1: N; 349.8
[CH2-]C(=O)NC1CCN(C(=O)O)C1: C; 369.9

**CC(=O)NC1CCN(C(C)(C)C)C1**

CC(=O)[N-]C1CCN(C(C)(C)C)C1: N; 357.3
[CH2-]C(=O)NC1CCN(C(C)(C)C)C1: C; 376.3

**CC(=O)NC1CCN(C(F)(F)F)C1**

CC(=O)[N-]C1CCN(C(F)(F)F)C1: N; 350.4
[CH2-]C(=O)NC1CCN(C(F)(F)F)C1: C; 370.0